Conformers, calculated (isolated molecules, atoms numbered as in the SMILES, hydrogens last, from a machine-learned potential, ±0.1 kcal/mol):

C=Cc1ccc([C@@H](OCF)[C@@H](C)O)c(C)c1C(F)(F)F

| conformer | shape | energy above the lowest (kcal/mol) |
| --- | --- | --- |
| 1 | C1-C2-C3-C4 41°; C5-C6-C7-O8 -47°; C6-C7-O8-C9 -70°; C7-O8-C9-F10 -70°; C6-C7-C11-C12 64°; hydrogen bond O13-H···O8 2.20 Å | 0.00 |
| 2 | C1-C2-C3-C4 43°; C5-C6-C7-O8 123°; C6-C7-O8-C9 -67°; C7-O8-C9-F10 -71°; C6-C7-C11-C12 55° | 0.99 |
| 3 | C1-C2-C3-C4 -48°; C5-C6-C7-O8 124°; C6-C7-O8-C9 -68°; C7-O8-C9-F10 -71°; C6-C7-C11-C12 55° | 1.43 |
| 4 | C1-C2-C3-C4 48°; C5-C6-C7-O8 133°; C6-C7-O8-C9 -68°; C7-O8-C9-F10 -71°; C6-C7-C11-C12 59°; hydrogen bond O13-H···O8 2.21 Å | 1.83 |
| 5 | C1-C2-C3-C4 -43°; C5-C6-C7-O8 -39°; C6-C7-O8-C9 -70°; C7-O8-C9-F10 -68°; C6-C7-C11-C12 179° | 3.75 |

C=Cc1ccc([C@@H](OCF)[C@H](C)O)c(C)c1C(F)(F)F

| conformer | shape | energy above the lowest (kcal/mol) |
| --- | --- | --- |
| 1 | C1-C2-C3-C4 41°; C5-C6-C7-O8 -29°; C6-C7-O8-C9 -80°; C7-O8-C9-F10 -75°; C6-C7-C11-C12 -64° | 0.00 |
| 2 | C1-C2-C3-C4 42°; C5-C6-C7-O8 -29°; C6-C7-O8-C9 -150°; C7-O8-C9-F10 -85°; C6-C7-C11-C12 -75° | 0.52 |
| 3 | C1-C2-C3-C4 -41°; C5-C6-C7-O8 152°; C6-C7-O8-C9 -72°; C7-O8-C9-F10 -73°; C6-C7-C11-C12 -66° | 2.82 |
| 4 | C1-C2-C3-C4 -42°; C5-C6-C7-O8 138°; C6-C7-O8-C9 -67°; C7-O8-C9-F10 -71°; C6-C7-C11-C12 -180° | 2.93 |
| 5 | C1-C2-C3-C4 42°; C5-C6-C7-O8 -119°; C6-C7-O8-C9 -147°; C7-O8-C9-F10 -84°; C6-C7-C11-C12 -79° | 3.12 |

C=Cc1ccc(C)c2c(CN)cccc12

| conformer | shape | energy above the lowest (kcal/mol) |
| --- | --- | --- |
| 1 | C1-C2-C3-C4 41°; C8-C9-C10-N11 74°; C9-C10-N11-H26 55° | 0.00 |
| 2 | C1-C2-C3-C4 41°; C8-C9-C10-N11 71°; C9-C10-N11-H26 63° | 0.28 |
| 3 | C1-C2-C3-C4 42°; C8-C9-C10-N11 -179°; C9-C10-N11-H26 -60° | 1.61 |
| 4 | C1-C2-C3-C4 -41°; C8-C9-C10-N11 -79°; C9-C10-N11-H26 170° | 1.72 |

C=Cc1ccc(C)c2c3c(cc(B(O)O)c12)C[C@@H](F)OC3

| conformer | shape | energy above the lowest (kcal/mol) |
| --- | --- | --- |
| 1 | C1-C2-C3-C4 130°; C11-C12-B13-O14 121°; C12-B13-O14-H31 7°; C12-B13-O15-H32 172° | 0.00 |
| 2 | C1-C2-C3-C4 122°; C11-C12-B13-O14 -54°; C12-B13-O14-H31 -11°; C12-B13-O15-H32 5° | 1.86 |
| 3 | C1-C2-C3-C4 36°; C11-C12-B13-O14 60°; C12-B13-O14-H31 -172°; C12-B13-O15-H32 -179° | 3.47 |
| 4 | C1-C2-C3-C4 131°; C11-C12-B13-O14 122°; C12-B13-O14-H31 -178°; C12-B13-O15-H32 172° | 5.34 |
| 5 | C1-C2-C3-C4 -36°; C11-C12-B13-O14 114°; C12-B13-O14-H31 180°; C12-B13-O15-H32 172° | 5.58 |

C=Cc1ccc(C)cc1C(=C)[C@@H](C)NN

| conformer | shape | energy above the lowest (kcal/mol) |
| --- | --- | --- |
| 1 | C1-C2-C3-C4 29°; C8-C9-C10-C11 -120°; C9-C10-C12-C13 76°; C10-C12-N14-N15 57°; C12-N14-N15-H32 87° | 0.00 |
| 2 | C1-C2-C3-C4 -139°; C8-C9-C10-C11 63°; C9-C10-C12-C13 71°; C10-C12-N14-N15 59°; C12-N14-N15-H32 -31° | 1.07 |
| 3 | C1-C2-C3-C4 -146°; C8-C9-C10-C11 60°; C9-C10-C12-C13 83°; C10-C12-N14-N15 167°; C12-N14-N15-H32 -30° | 1.12 |
| 4 | C1-C2-C3-C4 23°; C8-C9-C10-C11 114°; C9-C10-C12-C13 176°; C10-C12-N14-N15 -61°; C12-N14-N15-H32 93° | 1.27 |
| 5 | C1-C2-C3-C4 -27°; C8-C9-C10-C11 117°; C9-C10-C12-C13 176°; C10-C12-N14-N15 161°; C12-N14-N15-H32 153° | 1.49 |